Distorted molecules, calculated positions (pm) and forces (nN, ±0.014). Atoms in the order of the SMILES, hydrogens last

C=C[C@H](O/C=C\c1ccc([N+](=O)[O-])cc1)[C@@H]1CO1

Energy above the relaxed shape: 393 zJ

atom x y z Fx Fy Fz
C1 83.9 -4.1 314.4 0.118 -0.378 0.506
C2 82.2 127.8 297.6 1.224 2.382 3.569
C3 34.3 198.1 174.4 3.265 2.230 6.023
O4 18.6 86.5 109.0 -7.994 -0.445 -14.770
C5 -74.6 148.6 -27.5 2.096 -3.568 1.771
C6 -115.6 72.2 -129.7 0.888 -0.036 1.572
C7 -94.1 -70.3 -152.2 -0.024 -0.585 -0.304
C8 -163.2 -131.3 -258.0 0.039 0.182 0.134
C9 -149.4 -266.4 -285.2 0.028 -0.176 -0.012
C10 -64.5 -341.5 -205.3 -0.055 0.201 0.009
N11 -49.4 -484.5 -232.4 0.003 -0.246 -0.085
O12 -113.3 -531.8 -325.5 0.026 0.085 0.052
O13 26.1 -548.6 -160.6 -0.028 0.100 -0.006
C14 6.6 -284.9 -100.5 -0.044 0.040 -0.044
C15 -8.3 -149.6 -74.4 -0.027 0.190 0.036
C16 141.4 288.8 120.0 -0.008 0.183 0.082
C17 153.5 426.1 168.2 0.039 -0.005 -0.018
O18 95.9 398.3 40.3 -0.052 0.185 -0.194
H19 120.5 -47.3 406.4 0.034 0.123 0.052
H20 48.0 -71.0 237.7 0.123 -0.106 0.401
H21 117.8 193.4 376.1 0.211 -0.219 0.499
H22 -53.0 260.1 198.5 -0.440 -0.300 -0.334
H23 -97.8 254.3 -24.2 0.706 -0.054 1.072
H24 -174.1 124.2 -204.3 -0.107 0.153 -0.051
H25 -229.2 -71.5 -319.2 -0.025 0.015 -0.041
H26 -202.6 -314.0 -366.1 0.008 0.027 0.019
H27 72.2 -346.7 -41.3 0.027 -0.008 0.027
H28 47.2 -104.7 6.2 0.018 0.054 0.027
H29 229.2 238.2 81.5 -0.010 -0.025 0.005
H30 249.9 475.0 165.4 -0.035 0.012 0.002
H31 83.5 462.6 242.5 -0.004 -0.009 0.000

C[Si](C)(C)NC(=S)NCO

Energy above the relaxed shape: 653 zJ

atom x y z Fx Fy Fz
C1 -216.7 161.4 -17.1 8.193 -8.030 -13.637
Si2 -66.7 107.2 75.5 -2.106 0.859 1.339
C3 7.2 270.2 129.8 -1.507 -0.672 0.074
C4 -127.8 8.4 218.6 4.720 -8.546 -5.511
N5 66.2 17.8 -6.8 -2.635 9.483 6.215
C6 58.8 -84.1 -74.3 2.265 -14.387 -9.051
S7 -80.8 -182.6 -83.1 1.129 0.779 0.008
N8 181.5 -130.8 -147.4 -12.091 1.428 0.574
C9 185.1 -256.7 -213.6 -4.614 3.119 -1.866
O10 187.6 -357.0 -130.7 -5.403 -7.823 8.200
H11 -255.7 67.7 -79.3 0.532 1.661 3.115
H12 -294.6 200.1 25.3 -6.719 4.692 3.790
H13 -179.5 198.7 -130.9 -1.587 0.802 5.083
H14 -70.4 325.3 188.8 0.902 -0.539 -1.200
H15 84.9 247.4 197.2 2.003 0.159 1.359
H16 44.6 328.2 46.1 -0.091 0.412 0.074
H17 -182.1 52.1 285.1 -5.772 5.367 6.018
H18 -43.0 -30.5 280.3 -0.658 -0.140 -1.071
H19 -192.0 -84.7 182.3 2.503 2.952 0.932
H20 137.8 78.4 -28.9 3.576 2.191 -0.573
H21 259.5 -91.2 -119.2 7.228 3.354 2.581
H22 91.4 -268.6 -271.8 1.167 1.276 -0.814
H23 273.4 -257.3 -269.0 2.060 -0.135 -2.103
H24 83.7 -371.6 -83.0 6.903 1.738 -3.539